Conformers of O=C(/C=C(\O)c1ccncc1)CCCO, computed (gas phase, atoms numbered as in the SMILES, hydrogens last, ±0.4 kJ/mol):

| conformer | shape | relative energy (kJ/mol) |
| --- | --- | --- |
| 1 | O1-C2-C3-C4 0°; C3-C4-O5-H17 0°; C3-C4-C6-C7 17°; O1-C2-C12-C13 86°; C2-C12-C13-C14 -52°; hydrogen bond O5-H···O1 1.63 Å; hydrogen bond O15-H···O1 2.16 Å | 0.0 |
| 2 | O1-C2-C3-C4 0°; C3-C4-O5-H17 0°; C3-C4-C6-C7 179°; O1-C2-C12-C13 14°; C2-C12-C13-C14 70°; hydrogen bond O5-H···O1 1.63 Å | 3.4 |
| 3 | O1-C2-C3-C4 0°; C3-C4-O5-H17 0°; C3-C4-C6-C7 161°; O1-C2-C12-C13 15°; C2-C12-C13-C14 -78°; hydrogen bond O5-H···O1 1.65 Å; hydrogen bond O15-H···O1 1.87 Å | 4.6 |
| 4 | O1-C2-C3-C4 0°; C3-C4-O5-H17 0°; C3-C4-C6-C7 -165°; O1-C2-C12-C13 4°; C2-C12-C13-C14 177°; hydrogen bond O5-H···O1 1.63 Å | 5.9 |
| 5 | O1-C2-C3-C4 0°; C3-C4-O5-H17 0°; C3-C4-C6-C7 166°; O1-C2-C12-C13 81°; C2-C12-C13-C14 -180°; hydrogen bond O5-H···O1 1.61 Å | 6.7 |